# Heats of reaction, calculated (gas phase, 298.15 K, machine-learned potential, ±3 kJ/mol)

reaction: type; ΔH (kJ/mol); Gibbs energy of reaction (kJ/mol)
COC1CCCS(=O)CO1 + water, O -> COC1CCCSCO1 + hydrogen peroxide, OO: reverse of the oxidation of the sulfur atom with hydrogen peroxide; 204.0; 198.7
ClCOC1CCCSCO1 + hydrogen chloride, Cl -> COC1CCCSCO1 + chlorine, ClCl: reverse of the chlorination of a saturated carbon; 131.7; 128.4
COC1(Cl)CCCSCO1 + hydrogen chloride, Cl -> COC1CCCSCO1 + chlorine, ClCl: reverse of the chlorination of a saturated carbon; 141.1; 135.7
COC1CC(Cl)NC1C#N + hydrogen chloride, Cl -> COC1CCNC1C#N + chlorine, ClCl: reverse of the chlorination of a saturated carbon; 141.4; 139.5
hydrogen cyanide, C#N + COC1CCNC1C -> COC1CCNC1C#N + methane, C: reverse of the exchange of groups with methane; -28.8; -27.0
COC1CCNC1(Cl)C#N + hydrogen chloride, Cl -> COC1CCNC1C#N + chlorine, ClCl: reverse of the chlorination of a saturated carbon; 127.0; 124.5
COC1CCNC1C(N)=O -> COC1CCNC1C#N + water, O: reverse of the addition of water to the C≡N bond; 96.3; 48.4